Bonds broken and formed, computed (isolated molecules, 298.15 K, bond dissociation enthalpies in kcal/mol, ±0.5 kcal/mol)

COC(=O)C1CCCS1 + CCl → CC1CCCS1 + COC(=O)Cl; broken C-C in COC(=O)C1CCCS1 84.7, C-Cl in CCl 83.6; formed C-C in CC1CCCS1 81.5, C-Cl in COC(=O)Cl 86.0; ΔH 168.3 - 167.5 = 0.8 kcal/mol

COC(=O)CC(O)OC + [H][H] → COC(C)O + COC=O; broken C-C in COC(=O)CC(O)OC 96.7, H-H in [H][H] 104.1; formed C-H in COC(C)O 103.2, C-H in COC=O 99.4; ΔH 200.8 - 202.6 = -1.8 kcal/mol

O=[N+]([O-])c1cccnc1 + O → O=[N+]([O-])c1cccnc1O + [H][H]; broken C-H in O=[N+]([O-])c1cccnc1 109.3, O-H in O 118.6; formed C-O in O=[N+]([O-])c1cccnc1O 116.1, H-H in [H][H] 104.1; ΔH 227.9 - 220.2 = 7.7 kcal/mol

O=C(O)c1cnc[nH]1 + C → CC(=O)c1cnc[nH]1 + O; broken C-O in O=C(O)c1cnc[nH]1 110.1, C-H in C 104.7; formed C-C in CC(=O)c1cnc[nH]1 87.8, O-H in O 118.6; ΔH 214.8 - 206.4 = 8.4 kcal/mol

CC(=O)NCN=C=O + S → CC(=O)S + NCN=C=O; broken C-N in CC(=O)NCN=C=O 94.7, S-H in S 90.9; formed C-S in CC(=O)S 74.1, N-H in NCN=C=O 102.7; ΔH 185.6 - 176.8 = 8.8 kcal/mol